Conformers, calculated (gas phase, atoms numbered as in the SMILES, hydrogens last, ±0.1 kcal/mol)

NN[C@H]1CCSCC[C@H]2[C@H]1OC[C@H]2S(N)(=O)=O

| conformer | shape | ΔE (kcal/mol) |
| --- | --- | --- |
| 1 | H18-N1-N2-C3 -154°; N1-N2-C3-C4 69°; C12-C13-S14-N15 -65°; C13-S14-N15-H35 123°; hydrogen bond N2-H···O11 2.17 Å | 0.00 |
| 2 | H18-N1-N2-C3 33°; N1-N2-C3-C4 65°; C12-C13-S14-N15 -70°; C13-S14-N15-H35 -110° | 0.91 |
| 3 | H18-N1-N2-C3 31°; N1-N2-C3-C4 72°; C12-C13-S14-N15 179°; C13-S14-N15-H35 109°; hydrogen bond N2-H···O11 2.17 Å | 1.48 |
| 4 | H18-N1-N2-C3 -154°; N1-N2-C3-C4 65°; C12-C13-S14-N15 174°; C13-S14-N15-H35 113° | 1.70 |

NN[C@H]1CCSCC[C@H]2[C@H]1OC[C@@H]2S(N)(=O)=O

| conformer | shape | ΔE (kcal/mol) |
| --- | --- | --- |
| 1 | H18-N1-N2-C3 -157°; N1-N2-C3-C4 71°; C12-C13-S14-N15 65°; C13-S14-N15-H35 -121°; hydrogen bond N2-H···O17 2.18 Å | 0.00 |
| 2 | H18-N1-N2-C3 147°; N1-N2-C3-C4 -54°; C12-C13-S14-N15 63°; C13-S14-N15-H35 112°; hydrogen bond N1-H···O16 2.29 Å | 1.76 |
| 3 | H18-N1-N2-C3 89°; N1-N2-C3-C4 67°; C12-C13-S14-N15 60°; C13-S14-N15-H35 -121°; hydrogen bond N2-H···O11 2.16 Å | 1.81 |
| 4 | H18-N1-N2-C3 -114°; N1-N2-C3-C4 -62°; C12-C13-S14-N15 178°; C13-S14-N15-H35 121°; hydrogen bond N1-H···O16 2.17 Å | 2.90 |
| 5 | H18-N1-N2-C3 -142°; N1-N2-C3-C4 -41°; C12-C13-S14-N15 178°; C13-S14-N15-H35 121°; hydrogen bond N1-H···O17 2.24 Å | 3.47 |

NN[C@H]1CCSCC[C@H]2[C@@H]1OC[C@H]2S(N)(=O)=O

| conformer | shape | ΔE (kcal/mol) |
| --- | --- | --- |
| 1 | H18-N1-N2-C3 87°; N1-N2-C3-C4 72°; C12-C13-S14-N15 -68°; C13-S14-N15-H35 -108° | 0.00 |
| 2 | H18-N1-N2-C3 -86°; N1-N2-C3-C4 75°; C12-C13-S14-N15 -68°; C13-S14-N15-H35 -108° | 0.66 |
| 3 | H18-N1-N2-C3 78°; N1-N2-C3-C4 -69°; C12-C13-S14-N15 -58°; C13-S14-N15-H35 -118°; hydrogen bond N1-H···O11 2.24 Å | 1.06 |
| 4 | H18-N1-N2-C3 -89°; N1-N2-C3-C4 -65°; C12-C13-S14-N15 -167°; C13-S14-N15-H35 -113°; hydrogen bond N1-H···O11 2.23 Å | 1.35 |
| 5 | H18-N1-N2-C3 153°; N1-N2-C3-C4 -74°; C12-C13-S14-N15 176°; C13-S14-N15-H35 -117° | 1.99 |

NN[C@H]1CCSCC[C@@H]2[C@H]1OC[C@H]2S(N)(=O)=O

| conformer | shape | ΔE (kcal/mol) |
| --- | --- | --- |
| 1 | H18-N1-N2-C3 80°; N1-N2-C3-C4 66°; C12-C13-S14-N15 -177°; C13-S14-N15-H35 120° | 0.00 |
| 2 | H18-N1-N2-C3 81°; N1-N2-C3-C4 66°; C12-C13-S14-N15 -57°; C13-S14-N15-H35 121° | 0.70 |
| 3 | H18-N1-N2-C3 -99°; N1-N2-C3-C4 57°; C12-C13-S14-N15 -177°; C13-S14-N15-H35 115° | 2.89 |
| 4 | H18-N1-N2-C3 -99°; N1-N2-C3-C4 58°; C12-C13-S14-N15 -58°; C13-S14-N15-H35 121° | 2.95 |